## Geometry, computed (isolated molecules, Å, at the energy minimum)

26
C10H13NO2
H 1.6061 1.5357 1.2427
C -1.5066 0.2963 -2.9048
H 3.7594 -2.4870 2.1570
H -1.9723 -0.6061 -3.2884
C -1.1405 1.4422 -0.8968
C -2.0611 2.6282 -1.1117
O -1.6962 3.7765 -1.0670
C -0.2844 -1.2323 0.8613
C 1.3385 0.4870 1.1989
C 2.3132 -0.4706 1.4470
H -0.7423 2.1151 1.0878
H -1.2943 -1.5385 0.6246
H -3.1219 2.3613 -1.2807
H 3.3265 -0.1653 1.6754
H -0.1566 1.6837 -1.3147
H 0.4196 -3.2471 1.0673
N 2.9819 -2.7997 1.5996
H 2.6286 -3.6797 1.9367
H -1.9805 1.1672 -3.3682
C -1.0073 1.1751 0.6022
C 0.0254 0.1262 0.9039
C 0.6817 -2.1975 1.1085
H -0.4446 0.2962 -3.1633
C 1.9944 -1.8279 1.4069
H -1.9861 0.8696 0.9780
O -1.6805 0.2913 -1.5020

Structure: CO[C@@H](C=O)Cc1ccc(N)cc1

30
C10H18N2
H 1.7161 2.6994 1.8145
H -3.4820 -1.2517 -0.7375
H 0.0825 0.5728 -0.0481
H 2.8746 0.1513 3.8383
H -2.4005 1.4647 -2.8655
N -1.9745 -0.2683 -1.7961
C 1.5774 0.6304 2.2043
H -0.0651 -1.6316 -2.9957
H 3.4372 1.5051 2.8507
C 0.2375 -1.2202 -2.0399
H 3.5743 -0.1596 2.2602
C -3.1967 -0.2366 -1.0110
H 1.0648 -1.3665 2.9019
H -3.9944 0.1922 -1.6155
H -0.4865 -1.9871 1.2459
C -0.0454 -0.9991 1.1941
H 1.8537 -0.6151 -0.8205
C 2.9464 0.5350 2.8194
C 0.8359 -0.6278 2.1455
C -1.6118 1.0725 -2.2258
H -1.3087 -1.9030 -0.7628
H -0.6871 1.0433 -2.7989
H -3.0934 0.3563 -0.0939
H 2.2861 -1.2527 -2.4997
N -0.4826 -0.2486 0.1231
H -1.4839 1.7684 -1.3840
C 1.1070 1.8081 1.7573
H 0.0937 1.9250 1.3999
C -0.8999 -0.9422 -1.0894
C 1.5251 -1.0144 -1.7710

Structure: C=C[C@@H](N/C=C\C(=C)C)N(C)C

23
C10H11FO
O -0.8987 -2.9385 -1.3461
C 0.1126 -1.0172 2.3815
H -2.2260 2.3686 -1.3834
C -0.1715 2.8406 -1.0368
F -0.3530 4.1399 -1.3227
H 0.5369 -1.8704 -2.2593
C 0.3839 -1.3046 -0.1201
H -1.8988 -0.0399 -0.8579
H 1.1743 -1.1951 2.5578
H -0.0334 0.0587 2.2901
H -0.4326 -1.3570 3.2601
C -0.0224 -2.1094 -1.3366
C -1.2568 1.9849 -1.1025
H 1.9110 3.1062 -0.6487
H 2.2509 0.6968 -0.1183
H 1.4578 -1.4791 0.0137
C 1.2685 1.0549 -0.3964
C -0.3644 -1.7452 1.1343
C -1.0597 0.6423 -0.8062
C 1.0921 2.4037 -0.6888
H -1.4320 -1.5793 0.9837
H -0.2402 -2.8222 1.2491
C 0.2012 0.1615 -0.4464

Structure: CC[C@@H](C=O)c1ccc(F)cc1

16
C5H7FO3
H -1.9774 -0.1999 0.7410
H -0.5581 -1.2192 1.0301
C -0.9172 -0.8399 -1.0469
O 0.9097 0.5739 -0.6219
O 1.9763 0.8443 1.7111
C -0.9702 -0.4252 0.4068
C -0.0528 0.7964 0.4135
H -0.6120 1.7069 0.1965
C 0.6465 0.9795 1.7494
O 0.0406 1.2054 2.7583
H 2.2064 0.6899 0.7811
H 0.6112 -0.2775 -2.4741
H 1.1545 -1.4023 -1.2023
C 0.5159 -0.5452 -1.4249
H -1.2127 -1.8696 -1.2341
F -1.7607 -0.0176 -1.7836

Structure: O=C(O)[C@@H]1C[C@@H](F)CO1